Conformers (computed, gas phase, atoms numbered as in the SMILES, hydrogens last, ±0.1 kcal/mol):

c1ccc2nnc(SCc3nc[nH]n3)cc2c1:

{"conformer": "1", "shape": "N6-C7-S8-C9 -39°; C7-S8-C9-C10 -79°; S8-C9-C10-N11 63°", "delta_e_kcal_per_mol": 0.00}
{"conformer": "2", "shape": "N6-C7-S8-C9 42°; C7-S8-C9-C10 74°; S8-C9-C10-N11 85°", "delta_e_kcal_per_mol": 0.23}
{"conformer": "3", "shape": "N6-C7-S8-C9 37°; C7-S8-C9-C10 79°; S8-C9-C10-N11 85°", "delta_e_kcal_per_mol": 0.24}
{"conformer": "4", "shape": "N6-C7-S8-C9 -2°; C7-S8-C9-C10 179°; S8-C9-C10-N11 75°", "delta_e_kcal_per_mol": 0.32}

c1ccc2oc(/N=N/c3ccncn3)cc2c1:

{"conformer": "1", "shape": "O5-C6-N7-N8 -180°; N7-N8-C9-C10 -12°", "delta_e_kcal_per_mol": 0.00}
{"conformer": "2", "shape": "O5-C6-N7-N8 -1°; N7-N8-C9-C10 154°", "delta_e_kcal_per_mol": 0.25}
{"conformer": "3", "shape": "O5-C6-N7-N8 0°; N7-N8-C9-C10 -167°", "delta_e_kcal_per_mol": 0.32}

c1ccn(CCCC2CCCCCC2)c1:

{"conformer": "1", "shape": "C3-N4-C5-C6 99°; N4-C5-C6-C7 -59°; C5-C6-C7-C8 86°; C6-C7-C8-C9 72°", "delta_e_kcal_per_mol": 0.00}
{"conformer": "2", "shape": "C3-N4-C5-C6 -106°; N4-C5-C6-C7 51°; C5-C6-C7-C8 63°; C6-C7-C8-C9 70°", "delta_e_kcal_per_mol": 0.76}
{"conformer": "3", "shape": "C3-N4-C5-C6 71°; N4-C5-C6-C7 60°; C5-C6-C7-C8 -175°; C6-C7-C8-C9 176°", "delta_e_kcal_per_mol": 0.88}
{"conformer": "4", "shape": "C3-N4-C5-C6 109°; N4-C5-C6-C7 -62°; C5-C6-C7-C8 79°; C6-C7-C8-C9 67°", "delta_e_kcal_per_mol": 0.89}
{"conformer": "5", "shape": "C3-N4-C5-C6 108°; N4-C5-C6-C7 -56°; C5-C6-C7-C8 -61°; C6-C7-C8-C9 -57°", "delta_e_kcal_per_mol": 0.92}

c1ccn(CNc2cncnc2)c1:

{"conformer": "1", "shape": "C3-N4-C5-N6 78°; N4-C5-N6-C7 64°; C5-N6-C7-C8 -140°", "delta_e_kcal_per_mol": 0.00}
{"conformer": "2", "shape": "C3-N4-C5-N6 -127°; N4-C5-N6-C7 57°; C5-N6-C7-C8 21°", "delta_e_kcal_per_mol": 0.13}
{"conformer": "3", "shape": "C3-N4-C5-N6 -43°; N4-C5-N6-C7 -80°; C5-N6-C7-C8 25°", "delta_e_kcal_per_mol": 0.28}
{"conformer": "4", "shape": "C3-N4-C5-N6 96°; N4-C5-N6-C7 -172°; C5-N6-C7-C8 -18°", "delta_e_kcal_per_mol": 1.05}

c1ccn(CS[C@@H]2CN[C@@H]3CCCC[C@@H]3C2)c1:

{"conformer": "1", "shape": "C3-N4-C5-S6 69°; N4-C5-S6-C7 57°; C5-S6-C7-C8 -88°", "delta_e_kcal_per_mol": 0.00}
{"conformer": "2", "shape": "C3-N4-C5-S6 46°; N4-C5-S6-C7 77°; C5-S6-C7-C8 60°", "delta_e_kcal_per_mol": 0.74}
{"conformer": "3", "shape": "C3-N4-C5-S6 -59°; N4-C5-S6-C7 -53°; C5-S6-C7-C8 -68°", "delta_e_kcal_per_mol": 1.36}
{"conformer": "4", "shape": "C3-N4-C5-S6 -58°; N4-C5-S6-C7 -56°; C5-S6-C7-C8 -75°", "delta_e_kcal_per_mol": 1.47}
{"conformer": "5", "shape": "C3-N4-C5-S6 -111°; N4-C5-S6-C7 53°; C5-S6-C7-C8 -165°", "delta_e_kcal_per_mol": 2.74}

c1ccn(CS[C@@H]2CN[C@H]3CCCC[C@@H]3C2)c1:

{"conformer": "1", "shape": "C3-N4-C5-S6 65°; N4-C5-S6-C7 62°; C5-S6-C7-C8 -87°; S6 on C7 equatorial; C11 on C10 equatorial; C14 on C15 equatorial; N9 on C10 equatorial; C16 on C15 equatorial", "delta_e_kcal_per_mol": 0.00}
{"conformer": "2", "shape": "C3-N4-C5-S6 105°; N4-C5-S6-C7 -58°; C5-S6-C7-C8 -147°; S6 on C7 equatorial; C11 on C10 equatorial; C14 on C15 equatorial; N9 on C10 equatorial; C16 on C15 equatorial", "delta_e_kcal_per_mol": 0.20}
{"conformer": "3", "shape": "C3-N4-C5-S6 104°; N4-C5-S6-C7 -60°; C5-S6-C7-C8 -75°; S6 on C7 equatorial; C11 on C10 equatorial; C14 on C15 equatorial; N9 on C10 equatorial; C16 on C15 equatorial", "delta_e_kcal_per_mol": 0.58}
{"conformer": "4", "shape": "C3-N4-C5-S6 120°; N4-C5-S6-C7 -63°; C5-S6-C7-C8 79°; S6 on C7 equatorial; C11 on C10 equatorial; C14 on C15 equatorial; N9 on C10 equatorial; C16 on C15 equatorial", "delta_e_kcal_per_mol": 0.59}
{"conformer": "5", "shape": "C3-N4-C5-S6 61°; N4-C5-S6-C7 55°; C5-S6-C7-C8 -171°; S6 on C7 equatorial; C11 on C10 equatorial; C14 on C15 equatorial; N9 on C10 equatorial; C16 on C15 equatorial", "delta_e_kcal_per_mol": 0.74}